Enthalpies of isomers, computed (isolated molecules, 298.15 K)

C7H11NO2S (±0.9 kJ/mol)

isomer: enthalpy above the lowest of these (kJ/mol)
NC(=O)[C@@H]1CCC(=O)[C@@H](S)C1: 0
NC(=O)[C@@H]1CCC(=O)[C@H](S)C1: 2

C5H7NO4 (±0.8 kJ/mol)

CC(=O)O/N=C\CC(=O)O: 0
CC(=O)O/N=C/CC(=O)O: 3

C5H4F4O3 (±0.9 kJ/mol)

O=C(/C=C/F)OCOC(F)(F)F: 0
O=C(/C=C\F)OCOC(F)(F)F: 13

C8H14NO3P (±1 kJ/mol)

CC(=O)NCOC(=O)/C=C/P(C)C: 0
CC(=O)NCOC(=O)/C=C\P(C)C: 7

C8H12BrN6O3PS (±1.3 kJ/mol)

CP(C)[C@@H]1[C@@H](S)[C@](Br)(C(=O)O)[C@@]1(O)/N=N/c1nnn[nH]1: 0
CP(C)[C@@H]1[C@@H](S)[C@@](Br)(C(=O)O)[C@@]1(O)/N=N/c1nnn[nH]1: 1

C9H10N2 (±2 kJ/mol)

N#C[C@@H](N)Cc1ccccc1: 0
N#CC[C@@H]1C=CCC[C@H]1C#N: 45
N#CC[C@@H]1CCC=C[C@H]1C#N: 47
c1ccc([C@@H]2CCN=N2)cc1: 90
CC(=[N+]=[N-])c1ccc(C)cc1: 107
NC1=C[C@@H](c2ccncc2)C1: 111
CC(Cc1ccccc1)=[N+]=[N-]: 136
[N-]=[N+]=CCCc1ccccc1: 141
N#CC/C=C\[C@@H]1C[C@H]1CC#N: 155
N[C@H]1[C@@H]2[C@@H](c3ccncc3)[C@H]12: 216
NCC1=C[C@@H]1c1ccncc1: 228
NC[C@@H]1C=C1c1ccncc1: 230

C4H6ClF3O (±1.7 kJ/mol)

OC[C@@H](CCl)C(F)(F)F: 0
COC[C@@H](Cl)C(F)(F)F: 55

C10H17NO2S (±1 kJ/mol)

COC(=O)[C@@]1(C)CC[C@@H]2NCSC[C@H]21: 0
COC(=O)[C@@]1(C)CC[C@H]2NCSC[C@@H]21: 3
COC(=O)[C@@]1(C)CC[C@@H]2NCSC[C@@H]21: 8
COC(=O)[C@@]1(C)CC[C@H]2NCSC[C@H]21: 9